# Enthalpies of isomers (calculated, isolated molecules, 298.15 K)

## C6H5F3N2O3S (±0.7 kcal/mol)

isomer: enthalpy above the lowest of these (kcal/mol)
- NS(=O)(=O)c1cc(OC(F)(F)F)ccn1: 0.0
- NS(=O)(=O)c1ccc(OC(F)(F)F)cn1: 0.6
- CS(=O)(=O)c1ncncc1OC(F)(F)F: 14.6

## C8H15P (±0.19 kcal/mol)

- CP(C)/C=C/C1CCC1: 0.0
- CP(C)/C=C\C1CCC1: 0.9

## C4H4ClNS2 (±0.4 kcal/mol)

- CSc1nc(Cl)cs1: 0.0
- CSc1csc(Cl)n1: 2.8

## C6H6N2O2S (±0.5 kcal/mol)

- CC(=O)c1nc(C(N)=O)cs1: 0.0
- CC(=O)c1csc(C(N)=O)n1: 0.6
- CSc1nccc(C(=O)O)n1: 5.7
- CC(=O)Nc1nc(C=O)cs1: 9.7
- CC(=O)Oc1nccc(S)n1: 10.3
- CC(=O)Nc1csc(C=O)n1: 10.3
- COC(=O)Sc1ncccn1: 24.7
- CSc1ccc(C(=O)O)nn1: 27.3
- CC(=O)Oc1ccc(S)nn1: 36.3
- COC(=O)c1ccc(S)nn1: 40.5
- O=[N+]([O-])c1csc(C2CC2)n1: 100.8
- O=[N+]([O-])c1nc(C2CC2)cs1: 106.5

## C10H17N9O (±0.3 kcal/mol)

- CC(=O)NC[C@H](C)c1nnn([C@H](CN)c2cn[nH]n2)n1: 0.0
- CC(=O)NC[C@H](C)c1nnn([C@@H](CN)c2cn[nH]n2)n1: 1.8

## C10H15N8O4PS (±0.3 kcal/mol)

- CP(C)c1[nH]nc(S(=O)(=O)N[C@H]2C[C@@H]2N)c1OC(=O)n1ncnn1: 0.0
- CP(C)c1[nH]nc(S(=O)(=O)N[C@H]2C[C@H]2N)c1OC(=O)n1ncnn1: 0.0